**Calculated proton affinities (isolated molecules, 298.15 K, ±0.5 kcal/mol)**

**SC#CCS**

ion formed   atom  proton affinity (kcal/mol)
SC#CC[SH2+]  S     186.8
SCC#C[SH2+]  S     174.8

**NCC(=O)C=CC(O)CCl**

ion formed              atom  proton affinity (kcal/mol)
[NH3+]CC(=O)C=CC(O)CCl  N     220.4
NCC(=[OH+])C=CC(O)CCl   O     215.0

**COCC(=O)N=Cc1ccccc1**

ion formed               atom  proton affinity (kcal/mol)
COCC(=O)[NH+]=Cc1ccccc1  N     227.0
COCC(=[OH+])N=Cc1ccccc1  O     215.8

**CC(C#N)CN**

ion formed      atom  proton affinity (kcal/mol)
CC(C#N)C[NH3+]  N     210.8
CC(C#[NH+])CN   N     196.0

**O=C(O)C1C=CCOO1**

ion formed            atom  proton affinity (kcal/mol)
OC(=[OH+])C1C=CCOO1   O     197.5
O=C(O)C1C=CCO[OH+]1   O     185.4
O=C([OH2+])C1C=CCOO1  O     180.8

**CSC(CCN)CCBr**

ion formed         atom  proton affinity (kcal/mol)
CSC(CC[NH3+])CCBr  N     228.0
C[SH+]C(CCN)CCBr   S     206.8

**Cc1nc(Cc2ccccc2)co1**

ion formed               atom  proton affinity (kcal/mol)
Cc1[nH+]c(Cc2ccccc2)co1  N     223.6

**Fc1ccc2nnoc2n1**

ion formed          atom  proton affinity (kcal/mol)
Fc1ccc2[nH+]noc2n1  N     186.7
Fc1ccc2n[nH+]oc2n1  N     183.0

**Sc1cccc2cc[nH]c12**

ion formed              atom  proton affinity (kcal/mol)
[SH2+]c1cccc2cc[nH]c12  S     189.6

**CC(=O)OCC(CCO)OC(C)=O**

ion formed                 atom  proton affinity (kcal/mol)
CC(=O)OCC(CCO)OC(C)=[OH+]  O     210.6
CC(=O)OC(CCO)COC(C)=[OH+]  O     205.5

**CC(=O)C(O)O**

ion formed        atom  proton affinity (kcal/mol)
CC(=[OH+])C(O)O   O     187.1
CC(=O)C(O)[OH2+]  O     184.9